**Proton affinities (calculated, isolated molecules, 298.15 K, ±0.5 kcal/mol)**

**CNC1CCCCN1**

ion formed: atom | proton affinity (kcal/mol)
- CNC1CCCC[NH2+]1: N | 232.4
- C[NH2+]C1CCCCN1: N | 228.5

**CNC1CCCCO1**

- C[NH2+]C1CCCCO1: N | 226.7

**CNC1CCCCS1**

- C[NH2+]C1CCCCS1: N | 224.0

**CNC1CCCCSC1**

- C[NH2+]C1CCCCSC1: N | 232.1
- CNC1CCCC[SH+]C1: S | 208.4

**CNC1CCCN1**

- C[NH2+]C1CCCN1: N | 232.1
- CNC1CCC[NH2+]1: N | 231.4

**CNC1CCCNCN1**

- CNC1CCC[NH2+]CN1: N | 234.3
- C[NH2+]C1CCCNCN1: N | 233.1
- CNC1CCCNC[NH2+]1: N | 233.0

**CNC1CCCOC1O**

- C[NH2+]C1CCCOC1O: N | 228.2